Geometry, computed (gas phase, Å, at the energy minimum)

30
C11H13BrN2O3
H -3.93 -2.11 2.32
N -2.40 -0.20 1.61
O -0.77 -1.77 1.53
H -1.87 1.79 1.66
C 0.52 0.26 -1.16
C 1.34 -0.71 -0.58
H -3.36 -0.02 1.83
C -1.92 -1.46 1.80
H 0.48 2.16 -2.17
O 5.39 -0.06 -0.50
H -2.81 -3.39 1.82
H 0.89 -1.59 -0.14
C -2.90 -2.45 2.37
H -1.22 -0.93 -0.84
C 1.10 1.42 -1.70
C 3.26 0.62 -1.07
H 2.94 2.49 -2.06
C -1.72 1.12 -0.37
C 2.72 -0.53 -0.53
H -0.54 0.67 1.39
C -0.97 0.07 -1.18
H 3.36 -1.27 -0.08
O 5.16 1.85 -1.49
H -2.64 -2.65 3.40
H -1.34 2.11 -0.63
H -2.78 1.10 -0.64
C 2.47 1.61 -1.65
N 4.71 0.82 -1.02
C -1.58 0.89 1.13
Br -1.61 0.13 -3.04

Structure: CC(=O)NCC[C@@H](Br)c1ccc([N+](=O)[O-])cc1

21
C4H8N4O3S2
H -0.92 -2.81 -1.03
N 0.70 -1.07 2.01
C 0.11 2.36 -0.91
O -2.18 1.34 -0.28
H 0.97 2.83 -0.45
S -1.09 2.04 0.34
N -0.86 -1.21 0.24
N 1.05 -2.17 -0.97
C -0.19 -0.46 1.16
H 0.38 1.42 -1.38
C -0.23 -2.39 -0.32
C -0.29 0.90 1.37
H 1.70 -1.82 -0.28
H -1.44 -0.67 -0.38
H 1.18 -1.44 -2.71
H -0.04 -3.11 0.47
S 0.72 1.30 2.68
O -1.32 3.24 1.08
H -0.36 3.03 -1.62
O 0.88 -1.07 -1.88
N 1.24 -0.26 2.86

Structure: CS(=O)(=O)c1snnc1NCNO